Cross cut from magnesium oxide, Mg35O35, heated, 1.5 ps at each temperature, computed

temperature (K)  bonds left from before heating  pieces  outcome
300              100%                            1       holds its shape
700              100%                            1       holds its shape
1100             100%                            1       holds its shape
1600             97%                             1       holds its shape
2200             79%                             1       rearranges

Pretzel cut from germanium, Ge40H66, heated, 1.5 ps at each temperature

| temperature (K) | bonds left from before heating | pieces | outcome |
| --- | --- | --- | --- |
| 300 | 100% | 1 | holds its shape |
| 700 | 100% | 1 | holds its shape |
| 1100 | 100% | 1 | holds its shape |
| 1600 | 100% | 1 | holds its shape |
| 2200 | 99% | 1 | holds its shape |

Ring cut from diamond, C32H64, heated, 1.5 ps at each temperature

temperature (K),bonds left from before heating,pieces,outcome
300,100%,1,holds its shape
700,100%,1,bends but holds
1100,100%,1,bends but holds
1600,100%,1,folds up
2200,100%,1,bends but holds

Rocket cut from silicon carbide, C15H38Si12, heated, 1.5 ps at each temperature

temperature (K)	bonds left from before heating	pieces	outcome
300	100%	1	holds its shape
700	100%	1	holds its shape
1100	100%	1	holds its shape
1600	100%	1	holds its shape
2200	100%	1	holds its shape

Six-legged bug cut from silver chloride, Ag21Cl21

Root-mean-square spreads of the atoms along three axes (Å): as cut 4.9 × 3.3 × 1.9, relaxed 3.5 × 2.5 × 2.1

Energy released: 23.2 eV, ±2%

As cut (Å):
Cl -8.09 -2.71 -2.70
Ag -8.11 -2.70 -0.02
Cl -8.08 -2.72 2.68
Ag -8.10 2.75 -0.01
Cl -8.11 5.39 -0.01
Cl -5.38 -2.69 0.03
Ag -5.41 0.01 -0.01
Cl -5.38 2.65 0.01
Cl -2.70 -5.38 0.03
Cl -2.69 -2.72 -2.71
Ag -2.67 -2.70 -0.00
Ag -2.70 -0.01 -2.70
Cl -2.72 -0.01 0.01
Ag -2.71 -0.02 2.69
Cl -2.71 2.67 -2.72
Ag -2.68 2.72 -0.02
Cl -2.67 5.41 0.02
Cl 0.03 -8.11 0.05
Ag 0.01 -5.44 -0.01
Ag 0.00 -2.72 -2.71
Cl -0.00 -2.69 -0.03
Cl -0.00 -0.03 -2.71
Ag 0.01 -0.02 -0.00
Cl -0.01 -0.00 2.76
Ag -0.01 2.68 -2.72
Cl 0.03 2.70 -0.00
Ag -0.01 2.75 2.68
Ag 0.03 5.39 0.01
Cl -0.02 8.08 0.00
Ag 2.71 -2.69 0.02
Ag 2.72 -0.00 -2.69
Cl 2.70 0.04 0.01
Ag 2.70 2.72 -0.01
Cl 5.40 -2.69 0.01
Ag 5.37 -2.70 2.69
Ag 5.45 0.00 0.01
Cl 5.38 2.68 0.02
Cl 5.41 5.37 -2.68
Ag 5.39 5.45 0.00
Ag 8.12 5.41 -8.11
Cl 8.12 5.39 -5.40
Ag 8.07 5.41 -2.72

Relaxed (Å):
Cl -6.77 0.10 -0.45
Ag -6.58 -0.65 1.79
Cl -6.87 -1.70 3.77
Ag -5.15 2.33 0.48
Cl -5.22 4.14 -1.06
Cl -4.08 -2.30 1.04
Ag -4.60 -0.80 -1.25
Cl -5.07 1.08 2.57
Cl -0.71 -3.88 -1.89
Cl -3.41 -1.53 -3.33
Ag -2.44 -3.25 -0.37
Ag -2.62 0.69 -3.80
Cl -2.54 1.01 -0.79
Ag -2.76 -0.24 1.72
Cl -1.85 2.93 -4.21
Ag -3.40 3.48 -2.43
Cl -1.28 4.80 -0.65
Cl 3.34 -3.88 0.67
Ag 1.17 -3.49 -0.39
Ag -1.19 -1.12 -1.83
Cl -0.12 -1.41 0.78
Cl 0.54 0.05 -3.37
Ag 0.84 0.69 2.22
Cl -1.38 1.55 2.92
Ag -0.07 2.77 -2.37
Cl 1.25 1.92 -0.27
Ag -1.47 2.93 0.90
Ag 0.93 4.89 0.26
Cl 3.11 4.92 1.20
Ag 3.72 -2.51 -1.39
Ag 1.67 -0.53 -1.08
Cl 3.23 0.38 2.90
Ag 3.45 2.52 1.67
Cl 5.25 -1.55 -3.02
Ag 3.17 -1.33 1.12
Ag 4.41 0.18 -1.15
Cl 5.36 2.25 -0.31
Cl 1.95 4.54 -2.88
Ag 3.53 3.55 -1.29
Ag 3.05 -0.46 -3.63
Cl 3.56 1.05 -5.56
Ag 2.74 2.76 -4.20

Snake cut from lithium fluoride, Li13F13

Root-mean-square spreads of the atoms along three axes (Å): as cut 4.1 × 1.5 × 1.0, relaxed 2.8 × 1.4 × 1.1

Energy released: 22.9 eV, ±2%